Conformers, computed (gas phase, atoms numbered as in the SMILES, hydrogens last, from a machine-learned potential, ±0.1 kcal/mol):

COC(=O)Sc1cc(/C=N\O)cc2cccc(NN)c12

conformer,shape,relative energy (kcal/mol)
1,C1-O2-C3-O4 4°; O2-C3-S5-C6 7°; C3-S5-C6-C7 -114°; C7-C8-C9-N10 -177°; C9-N10-O11-H26 179°,0.00
2,C1-O2-C3-O4 4°; O2-C3-S5-C6 -178°; C3-S5-C6-C7 120°; C7-C8-C9-N10 177°; C9-N10-O11-H26 -179°,0.08
3,C1-O2-C3-O4 -4°; O2-C3-S5-C6 -6°; C3-S5-C6-C7 115°; C7-C8-C9-N10 6°; C9-N10-O11-H26 180°,0.17
4,C1-O2-C3-O4 -1°; O2-C3-S5-C6 171°; C3-S5-C6-C7 111°; C7-C8-C9-N10 177°; C9-N10-O11-H26 -179°,0.31
5,C1-O2-C3-O4 2°; O2-C3-S5-C6 179°; C3-S5-C6-C7 -104°; C7-C8-C9-N10 -6°; C9-N10-O11-H26 -179°,1.20

C[C@@H](C(F)F)[C@]1(O[C@@H]2CC[C@@H]3CC[C@@H]3C2)CN[C@H](B(O)O)S1

conformer,shape,relative energy (kcal/mol)
1,C1-C2-C3-F4 -70°; C1-C2-C6-O7 -71°; C2-C6-O7-C8 86°; C6-O7-C8-C9 -133°; N17-C18-B19-O20 -173°; hydrogen bond O21-H···N17 2.20 Å,0.00
2,C1-C2-C3-F4 -176°; C1-C2-C6-O7 -68°; C2-C6-O7-C8 84°; C6-O7-C8-C9 -132°; N17-C18-B19-O20 -17°,4.75
3,C1-C2-C3-F4 37°; C1-C2-C6-O7 -72°; C2-C6-O7-C8 171°; C6-O7-C8-C9 -115°; N17-C18-B19-O20 162°,4.99
4,C1-C2-C3-F4 -57°; C1-C2-C6-O7 158°; C2-C6-O7-C8 101°; C6-O7-C8-C9 -143°; N17-C18-B19-O20 -23°,6.74

C[C@@H](C(F)F)[C@]1(O[C@H]2CC[C@@H]3CC[C@@H]3C2)CN[C@H](B(O)O)S1

conformer,shape,relative energy (kcal/mol)
1,C1-C2-C3-F4 -52°; C1-C2-C6-O7 60°; C2-C6-O7-C8 68°; C6-O7-C8-C9 120°; N17-C18-B19-O20 -159°,0.00
2,C1-C2-C3-F4 -178°; C1-C2-C6-O7 -72°; C2-C6-O7-C8 171°; C6-O7-C8-C9 121°; N17-C18-B19-O20 161°,3.07
3,C1-C2-C3-F4 52°; C1-C2-C6-O7 175°; C2-C6-O7-C8 170°; C6-O7-C8-C9 130°; N17-C18-B19-O20 162°,5.82
4,C1-C2-C3-F4 37°; C1-C2-C6-O7 -72°; C2-C6-O7-C8 173°; C6-O7-C8-C9 119°; N17-C18-B19-O20 -21°,6.99
5,C1-C2-C3-F4 36°; C1-C2-C6-O7 -72°; C2-C6-O7-C8 170°; C6-O7-C8-C9 128°; N17-C18-B19-O20 -19°,7.30

O=C(CCO[C@]12CCC[C@@H]1CCC2)N[C@@H]1CCCC[C@@H](CO)C1

conformer,shape,relative energy (kcal/mol)
1,O1-C2-C3-C4 63°; C2-C3-C4-O5 65°; C3-C4-O5-C6 -150°; C4-O5-C6-C7 -64°; O1-C2-N14-C15 -5°,0.00
2,O1-C2-C3-C4 -8°; C2-C3-C4-O5 179°; C3-C4-O5-C6 174°; C4-O5-C6-C7 -75°; O1-C2-N14-C15 -1°,0.77
3,O1-C2-C3-C4 -44°; C2-C3-C4-O5 175°; C3-C4-O5-C6 162°; C4-O5-C6-C7 -81°; O1-C2-N14-C15 0°,1.06
4,O1-C2-C3-C4 116°; C2-C3-C4-O5 68°; C3-C4-O5-C6 168°; C4-O5-C6-C7 -82°; O1-C2-N14-C15 -11°; hydrogen bond N14-H···O5 2.04 Å,1.11
5,O1-C2-C3-C4 -3°; C2-C3-C4-O5 -178°; C3-C4-O5-C6 176°; C4-O5-C6-C7 -72°; O1-C2-N14-C15 -4°,1.94

O=C(CCO[C@]12CCC[C@@H]1CCC2)N[C@@H]1CCCC[C@H](CO)C1

conformer,shape,relative energy (kcal/mol)
1,O1-C2-C3-C4 -45°; C2-C3-C4-O5 -62°; C3-C4-O5-C6 163°; C4-O5-C6-C7 -75°; O1-C2-N14-C15 8°,0.00
2,O1-C2-C3-C4 28°; C2-C3-C4-O5 -176°; C3-C4-O5-C6 -165°; C4-O5-C6-C7 -62°; O1-C2-N14-C15 3°,2.46
3,O1-C2-C3-C4 -48°; C2-C3-C4-O5 -63°; C3-C4-O5-C6 162°; C4-O5-C6-C7 -75°; O1-C2-N14-C15 -1°,2.73
4,O1-C2-C3-C4 135°; C2-C3-C4-O5 63°; C3-C4-O5-C6 114°; C4-O5-C6-C7 -69°; O1-C2-N14-C15 -5°; hydrogen bond N14-H···O5 1.95 Å,3.71
5,O1-C2-C3-C4 12°; C2-C3-C4-O5 -178°; C3-C4-O5-C6 -162°; C4-O5-C6-C7 -62°; O1-C2-N14-C15 4°,3.79

O=C(CCO[C@]12CCC[C@H]1CCC2)N[C@@H]1CCCC[C@@H](CO)C1

conformer,shape,relative energy (kcal/mol)
1,O1-C2-C3-C4 -132°; C2-C3-C4-O5 -70°; C3-C4-O5-C6 170°; C4-O5-C6-C7 -56°; O1-C2-N14-C15 2°; hydrogen bond N14-H···O5 2.00 Å,0.00
2,O1-C2-C3-C4 -128°; C2-C3-C4-O5 -76°; C3-C4-O5-C6 178°; C4-O5-C6-C7 50°; O1-C2-N14-C15 6°; hydrogen bond N14-H···O5 2.11 Å,0.84
3,O1-C2-C3-C4 162°; C2-C3-C4-O5 59°; C3-C4-O5-C6 120°; C4-O5-C6-C7 68°; O1-C2-N14-C15 11°; hydrogen bond N14-H···O5 1.91 Å,0.97
4,O1-C2-C3-C4 136°; C2-C3-C4-O5 71°; C3-C4-O5-C6 -169°; C4-O5-C6-C7 -74°; O1-C2-N14-C15 -2°; hydrogen bond N14-H···O5 1.98 Å,2.66
5,O1-C2-C3-C4 -88°; C2-C3-C4-O5 -66°; C3-C4-O5-C6 151°; C4-O5-C6-C7 -60°; O1-C2-N14-C15 12°,3.07